Calculated proton affinities of CC(=O)OC(CCCO)C(N)=O (isolated molecules, 298.15 K, ±2 kJ/mol)

| ion formed | atom | proton affinity (kJ/mol) |
| --- | --- | --- |
| CC(=O)OC(CCCO)C(N)=[OH+] | O | 939 |